Acidities (computed, gas phase, 298.15 K, from a machine-learned potential, ±1.9 kJ/mol)

OC(Cc1ccccc1)CC1CC1:

ion formed: atom, deprotonation enthalpy (kJ/mol)
- [O-]C(Cc1ccccc1)CC1CC1: O, 1541

OC(Cc1ccccc1)Cc1ccc(Cl)cc1:

- [O-]C(Cc1ccccc1)Cc1ccc(Cl)cc1: O, 1510

OC(Cl)CS:

- OC(Cl)C[S-]: S, 1415

OC(F)CCF:

- [O-]C(F)CCF: O, 1472

OC(F)Cc1ccco1:

- [O-]C(F)Cc1ccco1: O, 1474

OC(O)CC(F)(F)F:

- [O-]C(O)CC(F)(F)F: O, 1481

OC(O)CCF:

- [O-]C(O)CCF: O, 1501

OC(O)COc1ccccc1:

- [O-]C(O)COc1ccccc1: O, 1497

OC(O)Cc1ccccc1:

- [O-]C(O)Cc1ccccc1: O, 1504

OC([SiH3])CBr:

- [O-]C([SiH3])CBr: O, 1498

OC([SiH3])CCl:

- [O-]C([SiH3])CCl: O, 1504